## Calculated geometry and vibrations of CO[C@@H]1CCCC[C@H]1NC#Cc1n[nH]c2ccccc12, C16H19N3O (gas phase, Å, at the energy minimum)

Harmonic vibrations (cm^-1): 1, 20, 30, 51, 74, 86, 107, 163, 179, 204, 222, 247, 275, 301, 324, 331, 381, 400, 408, 430, 435, 442, 462, 471, 484, 518, 539, 580, 589, 632, 659, 684, 754, 756, 778, 780, 801, 858, 858, 866, 905, 917, 929, 958, 976, 991, 1007, 1023, 1039, 1064, 1078, 1088, 1123, 1134, 1144, 1147, 1167, 1168, 1178, 1188, 1225, 1232, 1247, 1270, 1278, 1286, 1301, 1323, 1348, 1353, 1364, 1373, 1384, 1388, 1400, 1405, 1420, 1450, 1466, 1482, 1484, 1493, 1495, 1500, 1503, 1511, 1519, 1532, 1536, 1628, 1669, 2307, 2978, 3005, 3022, 3027, 3031, 3036, 3050, 3066, 3082, 3083, 3088, 3095, 3137, 3184, 3193, 3202, 3210, 3549, 3694
Zero-point energy: 863.1 kJ/mol
Entropy at 298.15 K (vibrations below 60 cm^-1 counted as 60): 572.7 J/(mol K)
Rotational constants (GHz): 0.729, 0.140, 0.138

39
CO[C@@H]1CCCC[C@H]1NC#Cc1n[nH]c2ccccc12
H 0.9226 -4.0821 -2.2663
C 0.3201 0.9632 0.5618
H 2.7062 -0.4866 -0.7849
H -1.7912 -2.8606 -1.5585
C 1.1696 -1.3691 -1.8263
H -2.5539 4.7343 3.9128
H -1.2106 6.6257 3.0632
H 1.9111 -1.7418 -2.5376
C -0.0024 5.4334 1.7368
H 0.1831 -2.0952 -0.0769
C -1.7761 4.5779 3.1791
O 2.0933 -2.8502 -0.2415
N 1.8041 -0.2223 -1.1565
H 1.4068 -4.4277 0.9322
C -1.0594 -3.2249 -2.2851
C -0.7412 -2.1126 -3.2776
H -0.0268 -4.4552 -0.8336
H 2.9291 -3.6575 1.4087
N -2.0234 2.0811 2.9129
H 0.5598 6.2887 1.3908
C -0.0784 -0.9319 -2.5769
C 0.2782 4.1785 1.2382
H -2.7704 1.8416 3.5356
H -0.0718 -2.5018 -4.0505
H -0.7791 -0.4881 -1.8648
C -1.4842 3.3069 2.6683
H 1.3863 -2.8249 1.7038
C 0.2033 -3.6688 -1.5535
H 0.1938 -0.1516 -3.2879
N -1.4358 1.0972 2.1960
C -0.5007 1.6900 1.4621
H -1.6488 -1.7803 -3.7824
C 0.8606 -2.4923 -0.8464
H -1.5146 -4.0745 -2.7951
C 1.9335 -3.4740 1.0147
C -1.0197 5.6267 2.6973
C 1.0502 0.4078 -0.2276
H 1.0534 4.0228 0.5011
C -0.4769 3.0981 1.7145